Calculated forces (±9 meV/Å), one bond to hydrogen stretched or pressed. Atoms in the order of the SMILES, hydrogens last

molecule	bond	relaxed length (Å)	length (Å)	force on H, away from its neighbour (meV/Å)	energy above the relaxed shape (meV)
CC#CN[C@@H](C(=O)O)C1CCC1	C5–H17	1.089	1.002	3718	149
O=C(CCl)CCCl	C5–H11	1.094	1.312	-3858	516
C=C[C@@H](O/C=C/C(F)F)[S@@](C)=O	C11–H20	1.087	1.303	-4049	535
CCCOP(OC)OC	C1–H12	1.088	0.957	6453	372
CC#C/N=C\C=C\F	C1–H11	1.089	1.415	-4445	987
N#C[C@@H](Cc1ccc(N)cc1)c1ccncc1	C14–H28	1.081	1.406	-4690	1030
N/C=N/O	O4–H8	0.958	0.881	5265	185
Cc1ccc([C@@H](Br)CCCN)cc1	C4–H18	1.082	1.299	-4164	552